# Conformers of CP(C)/C=C\C(=O)OCCO (calculated, gas phase, atoms numbered as in the SMILES, hydrogens last, machine-learned potential, ±0.004 eV)

conformer: shape | ΔE (eV)
1: C1-P2-C4-C5 -173°; C4-C5-C6-O7 163°; C5-C6-O8-C9 170°; C6-O8-C9-C10 -164°; O8-C9-C10-O11 64° | 0.000
2: C1-P2-C4-C5 173°; C4-C5-C6-O7 -3°; C5-C6-O8-C9 -174°; C6-O8-C9-C10 -74°; O8-C9-C10-O11 92°; hydrogen bond O11-H···O7 1.90 Å | 0.043
3: C1-P2-C4-C5 -175°; C4-C5-C6-O7 7°; C5-C6-O8-C9 179°; C6-O8-C9-C10 -87°; O8-C9-C10-O11 -62° | 0.063
4: C1-P2-C4-C5 175°; C4-C5-C6-O7 -6°; C5-C6-O8-C9 -179°; C6-O8-C9-C10 -84°; O8-C9-C10-O11 -179° | 0.119